Calculated conformers (isolated molecules, atoms numbered as in the SMILES, hydrogens last, machine-learned potential, ±0.1 kcal/mol):

CO[C@@H]1CC[C@@](C#N)(C(F)(F)F)CN1CCO

| conformer | shape | energy above the lowest (kcal/mol) |
| --- | --- | --- |
| 1 | C1-O2-C3-C4 59°; C5-C6-C9-F10 60°; C13-N14-C15-C16 -79°; N14-C15-C16-O17 -56°; C15-C16-O17-H32 53°; O2 on C3 equatorial; C7 on C6 axial; C9 on C6 equatorial; C15 on N14 equatorial | 0.00 |
| 2 | C1-O2-C3-C4 -80°; C5-C6-C9-F10 179°; C13-N14-C15-C16 -82°; N14-C15-C16-O17 -59°; C15-C16-O17-H32 45°; O2 on C3 equatorial; C7 on C6 axial; C9 on C6 equatorial; C15 on N14 equatorial | 1.14 |
| 3 | C1-O2-C3-C4 -81°; C5-C6-C9-F10 179°; C13-N14-C15-C16 -128°; N14-C15-C16-O17 58°; C15-C16-O17-H32 -61°; O2 on C3 equatorial; C7 on C6 axial; C9 on C6 equatorial; C15 on N14 equatorial | 1.18 |
| 4 | C1-O2-C3-C4 58°; C5-C6-C9-F10 179°; C13-N14-C15-C16 79°; N14-C15-C16-O17 -61°; C15-C16-O17-H32 -177°; O2 on C3 equatorial; C7 on C6 axial; C9 on C6 equatorial; C15 on N14 equatorial | 1.73 |

CO[C@@H]1CC[C@](C#N)(C(F)(F)F)CN1CCO

| conformer | shape | energy above the lowest (kcal/mol) |
| --- | --- | --- |
| 1 | C1-O2-C3-C4 -80°; C5-C6-C9-F10 -179°; C13-N14-C15-C16 82°; N14-C15-C16-O17 58°; C15-C16-O17-H32 -53°; O2 on C3 axial; C7 on C6 axial; C9 on C6 equatorial; C15 on N14 equatorial | 0.00 |
| 2 | C1-O2-C3-C4 -79°; C5-C6-C9-F10 61°; C13-N14-C15-C16 149°; N14-C15-C16-O17 -58°; C15-C16-O17-H32 45°; O2 on C3 axial; C7 on C6 axial; C9 on C6 equatorial; C15 on N14 equatorial | 0.63 |
| 3 | C1-O2-C3-C4 -83°; C5-C6-C9-F10 -59°; C13-N14-C15-C16 -88°; N14-C15-C16-O17 53°; C15-C16-O17-H32 -75°; O2 on C3 axial; C7 on C6 axial; C9 on C6 equatorial; C15 on N14 equatorial; hydrogen bond O17-H···O2 2.01 Å | 1.21 |
| 4 | C1-O2-C3-C4 -79°; C5-C6-C9-F10 -179°; C13-N14-C15-C16 86°; N14-C15-C16-O17 -176°; C15-C16-O17-H32 -178°; O2 on C3 axial; C7 on C6 axial; C9 on C6 equatorial; C15 on N14 equatorial | 3.07 |
| 5 | C1-O2-C3-C4 -77°; C5-C6-C9-F10 -59°; C13-N14-C15-C16 -66°; N14-C15-C16-O17 69°; C15-C16-O17-H32 -175°; O2 on C3 axial; C7 on C6 axial; C9 on C6 equatorial; C15 on N14 equatorial | 3.40 |

C1CC[C@@H]2NC[C@@H]3CCCC[C@@H]3C[C@@H]2NC1

| conformer | shape | energy above the lowest (kcal/mol) |
| --- | --- | --- |
| 1 | C6 on C7 axial; C13 on C12 equatorial | 0.00 |
| 2 | differs in other angles | 4.75 |
| 3 | differs in other angles | 6.27 |
| 4 | differs in other angles | 6.66 |
| 5 | differs in other angles | 7.28 |

C1CC[C@@H]2NC[C@@H]3CCCC[C@@H]3C[C@H]2NC1

| conformer | shape | energy above the lowest (kcal/mol) |
| --- | --- | --- |
| 1 | C6 on C7 axial; C13 on C12 equatorial | 0.00 |
| 2 | C6 on C7 equatorial; C13 on C12 axial | 0.08 |
| 3 | differs in other angles | 2.03 |
| 4 | differs in other angles | 2.73 |
| 5 | differs in other angles | 3.43 |

CP(C)/C=C/C=C/Cl

| conformer | shape | energy above the lowest (kcal/mol) |
| --- | --- | --- |
| 1 | C1-P2-C4-C5 -131°; C4-C5-C6-C7 180° | 0.00 |
| 2 | C1-P2-C4-C5 51°; C4-C5-C6-C7 180° | 2.94 |
| 3 | C1-P2-C4-C5 135°; C4-C5-C6-C7 -34° | 2.94 |
| 4 | C1-P2-C4-C5 51°; C4-C5-C6-C7 36° | 6.01 |

CP(C)/C=C\C=C/Cl

| conformer | shape | energy above the lowest (kcal/mol) |
| --- | --- | --- |
| 1 | C1-P2-C4-C5 -129°; C4-C5-C6-C7 179° | 0.00 |
| 2 | C1-P2-C4-C5 133°; C4-C5-C6-C7 59° | 4.75 |
| 3 | C1-P2-C4-C5 52°; C4-C5-C6-C7 180° | 5.11 |
| 4 | C1-P2-C4-C5 -179°; C4-C5-C6-C7 67° | 6.48 |